# Conformers (computed, gas phase, atoms numbered as in the SMILES, hydrogens last, from a machine-learned potential, ±0.1 kcal/mol)

## CCOCC

| conformer | shape | energy above the lowest (kcal/mol) |
| --- | --- | --- |
| 1 | C1-C2-O3-C4 180°; C2-O3-C4-C5 180° | 0.00 |
| 2 | C1-C2-O3-C4 -76°; C2-O3-C4-C5 -178° | 1.33 |
| 3 | C1-C2-O3-C4 -84°; C2-O3-C4-C5 -84° | 2.56 |

## COC(=O)c1cnncc1C(O)O

| conformer | shape | energy above the lowest (kcal/mol) |
| --- | --- | --- |
| 1 | C1-O2-C3-O4 1°; O2-C3-C5-C6 -38°; C9-C10-C11-O12 -113°; C10-C11-O12-H20 -58°; C10-C11-O13-H21 174°; hydrogen bond O12-H···O4 1.86 Å | 0.00 |
| 2 | C1-O2-C3-O4 -1°; O2-C3-C5-C6 -18°; C9-C10-C11-O12 11°; C10-C11-O12-H20 -166°; C10-C11-O13-H21 -78°; hydrogen bond O13-H···O4 1.97 Å | 1.15 |

## COCc1cccc(CB(O)O)c1

| conformer | shape | energy above the lowest (kcal/mol) |
| --- | --- | --- |
| 1 | C1-O2-C3-C4 -68°; O2-C3-C4-C5 132°; C7-C8-C9-B10 75°; C8-C9-B10-O11 176°; C9-B10-O11-H24 180° | 0.00 |
| 2 | C1-O2-C3-C4 -180°; O2-C3-C4-C5 92°; C7-C8-C9-B10 97°; C8-C9-B10-O11 11°; C9-B10-O11-H24 -2° | 0.81 |
| 3 | C1-O2-C3-C4 -177°; O2-C3-C4-C5 57°; C7-C8-C9-B10 100°; C8-C9-B10-O11 3°; C9-B10-O11-H24 0° | 2.92 |
| 4 | C1-O2-C3-C4 179°; O2-C3-C4-C5 -89°; C7-C8-C9-B10 -97°; C8-C9-B10-O11 175°; C9-B10-O11-H24 0° | 2.97 |

## CNCOC(=O)c1ccc(C#Cc2cnccn2)cc1

| conformer | shape | energy above the lowest (kcal/mol) |
| --- | --- | --- |
| 1 | C1-N2-C3-O4 -58°; N2-C3-O4-C5 -71°; C3-O4-C5-O6 -1°; O4-C5-C7-C8 -180° | 0.00 |
| 2 | C1-N2-C3-O4 -58°; N2-C3-O4-C5 -71°; C3-O4-C5-O6 -1°; O4-C5-C7-C8 179° | 0.03 |
| 3 | C1-N2-C3-O4 -63°; N2-C3-O4-C5 177°; C3-O4-C5-O6 0°; O4-C5-C7-C8 -1° | 1.69 |
| 4 | C1-N2-C3-O4 -63°; N2-C3-O4-C5 176°; C3-O4-C5-O6 1°; O4-C5-C7-C8 -180° | 2.48 |